## Geometry of C=C[C@@H](CF)O/C=C/CF, C7H10F2O (computed, isolated molecules, Å, at the energy minimum)

20
C=C[C@@H](CF)O/C=C/CF C7H10F2O
C -0.9220 2.1399 -0.8285
H -0.2368 2.1052 -1.6660
H -0.2744 -0.6577 -1.3715
H -0.0964 -2.3224 1.2155
C 0.6576 0.8221 0.5832
H -0.6806 -3.6173 -0.5862
H -1.8479 2.6773 -0.9678
C -0.0110 -1.4535 0.5765
O 0.4427 -0.3977 1.2848
H 1.6877 2.6429 1.0344
F -2.1071 -2.7282 -1.6937
H -1.3315 1.5631 1.1519
H 1.1177 1.7438 2.4683
H -0.2055 -3.0629 -2.2049
C -0.6343 1.5378 0.3225
C 1.5508 1.6554 1.4721
H 1.1865 0.6189 -0.3524
C -0.7665 -2.8053 -1.3076
C -0.3181 -1.5185 -0.7221
F 2.7894 1.0571 1.5915

Rotational constants (GHz): 2.085, 0.633, 0.522